Electron affinities of radicals, calculated (isolated molecules, 298.15 K, from a machine-learned potential, ±0.5 kcal/mol)

| radical | anion | electron affinity (kcal/mol) |
| --- | --- | --- |
| CC(C)(C)C(=O)[CH]C(=O)O | CC(C)(C)C(=O)[CH-]C(=O)O | 75.3 |
| CC(C)(C)C(=O)CC([O])=O | CC(C)(C)C(=O)CC(=O)[O-] | 89.0 |
| CC(C)(Br)C[NH] | CC(C)(Br)C[NH-] | 29.8 |
| [CH2]S(=O)(=O)c1ccncc1C(=O)O | [CH2-]S(=O)(=O)c1ccncc1C(=O)O | 75.7 |
| CS(=O)(=O)c1ccncc1C([O])=O | CS(=O)(=O)c1ccncc1C(=O)[O-] | 100.1 |
| CC(C)COC=Cc1ccc([NH])cc1 | CC(C)COC=Cc1ccc([NH-])cc1 | 38.3 |